Effects of one substituent (computed, isolated molecules, 298.15 K, from a machine-learned potential, ±2 kJ/mol)

**Addition of hydrogen cyanide to the carbonyl group with C#N**

substituent,molecule,product,reaction enthalpy (kJ/mol)
ethynyl,C#CC(=O)CCC(=O)O,C#CC(O)(C#N)CCC(=O)O,-30.6
propargyl,C#CCC(=O)CCC(=O)O,C#CCC(O)(C#N)CCC(=O)O,-45.1
4-(trifluoromethyl)phenyl,O=C(O)CCC(=O)c1ccc(C(F)(F)F)cc1,N#CC(O)(CCC(=O)O)c1ccc(C(F)(F)F)cc1,-38.3
dimethylphosphino,CP(C)C(=O)CCC(=O)O,CP(C)C(O)(C#N)CCC(=O)O,-49.1
cyano,N#CC(=O)CCC(=O)O,N#CC(O)(C#N)CCC(=O)O,-38.9
oxiranyl,O=C(O)CCC(=O)C1CO1,N#CC(O)(CCC(=O)O)C1CO1,-36.6
carboxy,O=C(O)CCC(=O)C(=O)O,N#CC(O)(CCC(=O)O)C(=O)O,-46.8
cyanomethyl,N#CCC(=O)CCC(=O)O,N#CCC(O)(C#N)CCC(=O)O,-46.3
H,O=CCCC(=O)O,N#CC(O)CCC(=O)O,-59.1

**Deprotonation enthalpy**

substituent,molecule,product,deprotonation enthalpy (kJ/mol)
2-furyl,CS(=O)(=O)NC(=O)Nc1ccco1,CS(=O)(=O)[N-]C(=O)Nc1ccco1,1361.7
vinyl,C=CNC(=O)NS(C)(=O)=O,C=CNC(=O)[N-]S(C)(=O)=O,1368.5
acetamido,CC(=O)NNC(=O)NS(C)(=O)=O,CC(=O)NNC(=O)[N-]S(C)(=O)=O,1360.4
H,CS(=O)(=O)NC(N)=O,CS(=O)(=O)[N-]C(N)=O,1390.1
propargyl,C#CCNC(=O)NS(C)(=O)=O,C#CCNC(=O)[N-]S(C)(=O)=O,1380.3
aminomethyl,CS(=O)(=O)NC(=O)NCN,CS(=O)(=O)[N-]C(=O)NCN,1380.3
allyl,C=CCNC(=O)NS(C)(=O)=O,C=CCNC(=O)[N-]S(C)(=O)=O,1387.5

substituent,molecule,product,deprotonation enthalpy (kJ/mol)
acetyl,C#CCNC(=O)NCC(C)=O,C#CCNC(=O)N[CH-]C(C)=O,1452.4
methylsulfonyl,C#CCNC(=O)NCS(C)(=O)=O,C#CCNC(=O)N[CH-]S(C)(=O)=O,1475.4
carbamoyl,C#CCNC(=O)NCC(N)=O,C#CCNC(=O)N[CH-]C(N)=O,1500.6
methoxycarbonyl,C#CCNC(=O)NCC(=O)OC,C#CCNC(=O)N[CH-]C(=O)OC,1482.0
carboxy,C#CCNC(=O)NCC(=O)O,C#CCNC(=O)N[CH-]C(=O)O,1476.0
nitro,C#CCNC(=O)NC[N+](=O)[O-],C#CCNC(=O)N[CH-][N+](=O)[O-],1428.6
formyl,C#CCNC(=O)NCC=O,C#CCNC(=O)N[CH-]C=O,1437.5
cyano,C#CCNC(=O)NCC#N,C#CCNC(=O)N[CH-]C#N,1476.1